Calculated conformers of COc1ccc(/C=C/C=C/C(C)=O)cc1 (gas phase, atoms numbered as in the SMILES, hydrogens last, machine-learned potential, ±0.1 kcal/mol)

| conformer | shape | ΔE (kcal/mol) |
| --- | --- | --- |
| 1 | C1-O2-C3-C4 0°; C5-C6-C7-C8 178°; C7-C8-C9-C10 179°; C9-C10-C11-C12 0° | 0.00 |
| 2 | C1-O2-C3-C4 180°; C5-C6-C7-C8 177°; C7-C8-C9-C10 180°; C9-C10-C11-C12 0° | 0.17 |
| 3 | C1-O2-C3-C4 180°; C5-C6-C7-C8 -2°; C7-C8-C9-C10 179°; C9-C10-C11-C12 179° | 0.28 |
| 4 | C1-O2-C3-C4 -1°; C5-C6-C7-C8 6°; C7-C8-C9-C10 -180°; C9-C10-C11-C12 -179° | 0.54 |